Bond strengths (calculated, isolated molecules, 298.15 K, machine-learned potential, ±0.02 eV)

NC(CC(=O)O)C(=O)NCC(F)(F)F

bond,radicals formed,bond dissociation enthalpy (eV)
C-C,N[CH]C(=O)NCC(F)(F)F + [CH2]C(=O)O,3.306
C-H,N[C](CC(=O)O)C(=O)NCC(F)(F)F + [H],3.656
C-C,N[CH]CC(=O)O + O=[C]NCC(F)(F)F,3.688
C-N,[NH2] + O=C(O)C[CH]C(=O)NCC(F)(F)F,3.691
C-C,[CH2]NC(=O)C(N)CC(=O)O + F[C](F)F,4.023
C-H,NC(CC(=O)O)C(=O)N[CH]C(F)(F)F + [H],4.096
C-C,[CH2]C(N)C(=O)NCC(F)(F)F + O=[C]O,4.128
C-H,NC([CH]C(=O)O)C(=O)NCC(F)(F)F + [H],4.185
C-N,NC([C]=O)CC(=O)O + [NH]CC(F)(F)F,4.362
C-N,[NH]C(=O)C(N)CC(=O)O + [CH2]C(F)(F)F,4.385
N-H,[NH]C(CC(=O)O)C(=O)NCC(F)(F)F + [H],4.401
C-O,NC(C[C]=O)C(=O)NCC(F)(F)F + [OH],4.797
N-H,NC(CC(=O)O)C(=O)[N]CC(F)(F)F + [H],4.820
O-H,NC(CC([O])=O)C(=O)NCC(F)(F)F + [H],4.838
C-F,NC(CC(=O)O)C(=O)NC[C](F)F + [F],5.558

NC(CCO)C(=O)NCOc1ccccc1

bond,radicals formed,bond dissociation enthalpy (eV)
C-O,[CH2]NC(=O)C(N)CCO + [O]c1ccccc1,2.677
C-C,N[CH]C(=O)NCOc1ccccc1 + [CH2]CO,3.252
C-H,N[C](CCO)C(=O)NCOc1ccccc1 + [H],3.637
C-C,N[CH]CCO + O=[C]NCOc1ccccc1,3.666
C-N,[NH2] + O=C([CH]CCO)NCOc1ccccc1,3.701
C-C,[CH2]C(N)C(=O)NCOc1ccccc1 + [CH2]O,3.832
C-H,NC(C[CH]O)C(=O)NCOc1ccccc1 + [H],4.123
C-O,[CH2]CC(N)C(=O)NCOc1ccccc1 + [OH],4.130
C-H,NC(CCO)C(=O)N[CH]Oc1ccccc1 + [H],4.184
C-N,NC([C]=O)CCO + [NH]COc1ccccc1,4.250
C-H,NC([CH]CO)C(=O)NCOc1ccccc1 + [H],4.343
C-N,[NH]C(=O)C(N)CCO + [CH2]Oc1ccccc1,4.390
N-H,[NH]C(CCO)C(=O)NCOc1ccccc1 + [H],4.393
C-O,NC(CCO)C(=O)NC[O] + [c]1ccccc1,4.416
O-H,NC(CC[O])C(=O)NCOc1ccccc1 + [H],4.593
N-H,NC(CCO)C(=O)[N]COc1ccccc1 + [H],4.799
C-H,NC(CCO)C(=O)NCOc1c[c]ccc1 + [H],4.873
C-H,NC(CCO)C(=O)NCOc1cc[c]cc1 + [H],4.922
C-H,NC(CCO)C(=O)NCOc1[c]cccc1 + [H],4.930

NC(CCO)C(=O)NCS

bond,radicals formed,bond dissociation enthalpy (eV)
C-S,[CH2]NC(=O)C(N)CCO + [SH],2.969
C-C,N[CH]C(=O)NCS + [CH2]CO,3.467
C-N,[NH2] + O=C([CH]CCO)NCS,3.608
C-H,N[C](CCO)C(=O)NCS + [H],3.620
C-C,N[CH]CCO + O=[C]NCS,3.724
S-H,NC(CCO)C(=O)NC[S] + [H],3.833
C-C,[CH2]C(N)C(=O)NCS + [CH2]O,3.899
C-H,NC(CCO)C(=O)N[CH]S + [H],4.012
C-H,NC(C[CH]O)C(=O)NCS + [H],4.034
C-N,[NH]C(=O)C(N)CCO + [CH2]S,4.158
C-O,[CH2]CC(N)C(=O)NCS + [OH],4.176
C-N,NC([C]=O)CCO + [NH]CS,4.281
C-H,NC([CH]CO)C(=O)NCS + [H],4.306
N-H,[NH]C(CCO)C(=O)NCS + [H],4.358
O-H,NC(CC[O])C(=O)NCS + [H],4.675
N-H,NC(CCO)C(=O)[N]CS + [H],4.853

NC(CCl)C(=O)NCC(=O)O

bond,radicals formed,bond dissociation enthalpy (eV)
C-C,N[CH]C(=O)NCC(=O)O + [CH2]Cl,3.327
C-C,N[CH]CCl + O=[C]NCC(=O)O,3.487
C-H,NC(CCl)C(=O)N[CH]C(=O)O + [H],3.628
C-N,[NH2] + O=C(O)CNC(=O)[CH]CCl,3.636
C-C,[CH2]NC(=O)C(N)CCl + O=[C]O,3.690
C-H,N[C](CCl)C(=O)NCC(=O)O + [H],3.695
C-Cl,[CH2]C(N)C(=O)NCC(=O)O + [Cl],3.716
C-N,[NH]C(=O)C(N)CCl + [CH2]C(=O)O,4.061
C-H,NC([CH]Cl)C(=O)NCC(=O)O + [H],4.275
C-N,NC([C]=O)CCl + [NH]CC(=O)O,4.359
N-H,[NH]C(CCl)C(=O)NCC(=O)O + [H],4.396
C-O,NC(CCl)C(=O)NC[C]=O + [OH],4.755
O-H,NC(CCl)C(=O)NCC([O])=O + [H],4.799
N-H,NC(CCl)C(=O)[N]CC(=O)O + [H],4.812

NC(CO)C(=O)NCCl

bond,radicals formed,bond dissociation enthalpy (eV)
C-C,N[CH]C(=O)NCCl + [CH2]O,3.174
C-Cl,[CH2]NC(=O)C(N)CO + [Cl],3.345
C-N,[NH2] + O=C([CH]CO)NCCl,3.669
C-C,N[CH]CO + O=[C]NCCl,3.721
C-H,N[C](CO)C(=O)NCCl + [H],3.754
C-H,NC([CH]O)C(=O)NCCl + [H],4.046
C-H,NC(CO)C(=O)N[CH]Cl + [H],4.081
C-O,[CH2]C(N)C(=O)NCCl + [OH],4.209
C-N,[NH]C(=O)C(N)CO + [CH2]Cl,4.229
C-N,NC([C]=O)CO + [NH]CCl,4.284
N-H,[NH]C(CO)C(=O)NCCl + [H],4.394
O-H,NC(C[O])C(=O)NCCl + [H],4.621
N-H,NC(CO)C(=O)[N]CCl + [H],4.891

NC(CO)C(=O)NCF

bond,radicals formed,bond dissociation enthalpy (eV)
C-C,N[CH]C(=O)NCF + [CH2]O,3.152
C-H,N[C](CO)C(=O)NCF + [H],3.654
C-N,[NH2] + O=C([CH]CO)NCF,3.693
C-C,N[CH]CO + O=[C]NCF,3.713
C-H,NC([CH]O)C(=O)NCF + [H],4.069
C-O,[CH2]C(N)C(=O)NCF + [OH],4.228
C-N,NC([C]=O)CO + [NH]CF,4.282
C-H,NC(CO)C(=O)N[CH]F + [H],4.299
N-H,[NH]C(CO)C(=O)NCF + [H],4.416
C-N,[NH]C(=O)C(N)CO + [CH2]F,4.516
O-H,NC(C[O])C(=O)NCF + [H],4.659
C-F,[CH2]NC(=O)C(N)CO + [F],4.708
N-H,NC(CO)C(=O)[N]CF + [H],4.800